**Proton affinities, computed (gas phase, 298.15 K, ±0.5 kcal/mol)**

C1CCC2SCC2C1:

| ion formed | atom | proton affinity (kcal/mol) |
| --- | --- | --- |
| C1CCC2[SH+]CC2C1 | S | 205.5 |

C1CCC2SCC2NC1:

| ion formed | atom | proton affinity (kcal/mol) |
| --- | --- | --- |
| C1CCC2SCC2[NH2+]C1 | N | 224.7 |
| C1CCC2[SH+]CC2NC1 | S | 207.4 |

C1CCC2SCCC2C1:

| ion formed | atom | proton affinity (kcal/mol) |
| --- | --- | --- |
| C1CCC2[SH+]CCC2C1 | S | 208.4 |